Bonds broken and formed (calculated, isolated molecules, 298.15 K, bond dissociation enthalpies in kcal/mol, from a machine-learned potential, ±0.6 kcal/mol)

COC(=O)COC(F)(F)F + Cl -> COC(=O)CCl + OC(F)(F)F; broken C-O in COC(=O)COC(F)(F)F 90.0, Cl-H in Cl 103.0; formed C-Cl in COC(=O)CCl 76.2, O-H in OC(F)(F)F 119.5; ΔH 193.0 - 195.7 = -2.7 kcal/mol

Cc1ccc(C2C3C=CC=CC32)cc1 + ClCl -> ClC1C2C=CC=CC12 + Cc1ccc(Cl)cc1; broken C-C in Cc1ccc(C2C3C=CC=CC32)cc1 113.5, Cl-Cl in ClCl 57.8; formed C-Cl in ClC1C2C=CC=CC12 91.5, C-Cl in Cc1ccc(Cl)cc1 97.2; ΔH 171.3 - 188.7 = -17.4 kcal/mol

COC(=O)c1c(N)cccc1N(C)C + [H][H] -> CN(C)c1cccc(N)c1 + COC=O; broken C-C in COC(=O)c1c(N)cccc1N(C)C 104.1, H-H in [H][H] 104.1; formed C-H in CN(C)c1cccc(N)c1 112.0, C-H in COC=O 99.4; ΔH 208.2 - 211.4 = -3.2 kcal/mol

CCCOC(=O)CSC + O -> CCCOC(=O)O + CSC; broken C-C in CCCOC(=O)CSC 84.9, O-H in O 118.6; formed C-O in CCCOC(=O)O 111.6, C-H in CSC 93.5; ΔH 203.5 - 205.1 = -1.6 kcal/mol

CC(O)(O)[SiH3] + [H][H] -> C + OC(O)[SiH3]; broken C-C in CC(O)(O)[SiH3] 82.1, H-H in [H][H] 104.1; formed C-H in C 104.7, C-H in OC(O)[SiH3] 88.3; ΔH 186.2 - 193.0 = -6.8 kcal/mol

O=C(NC[N+](=O)[O-])C(Cl)CCc1ccccc1 + Br -> BrCc1ccccc1 + CC(Cl)C(=O)NC[N+](=O)[O-]; broken C-C in O=C(NC[N+](=O)[O-])C(Cl)CCc1ccccc1 79.6, Br-H in Br 87.2; formed C-Br in BrCc1ccccc1 58.5, C-H in CC(Cl)C(=O)NC[N+](=O)[O-] 102.8; ΔH 166.8 - 161.3 = 5.5 kcal/mol